Acidities of CC(=O)OC1CCCC1N(C)C (calculated, gas phase, 298.15 K, ±2 kJ/mol)

ion formed: atom, deprotonation enthalpy (kJ/mol)
- [CH2-]C(=O)OC1CCCC1N(C)C: C, 1546